## Bond dissociation enthalpy by substituent (computed, isolated molecules, 298.15 K, ±0.02 eV)

substituent: molecule; product; bond dissociation enthalpy (eV)
carbamoyl: C=CC(=O)OCC(N)=O; C=[C]C(=O)OCC(N)=O + [H]; 4.861
4-fluorophenyl: C=CC(=O)OCc1ccc(F)cc1; C=[C]C(=O)OCc1ccc(F)cc1 + [H]; 4.872
carboxy: C=CC(=O)OCC(=O)O; C=[C]C(=O)OCC(=O)O + [H]; 4.884
trifluoromethoxy: C=CC(=O)OCOC(F)(F)F; C=[C]C(=O)OCOC(F)(F)F + [H]; 4.894
cyano: C=CC(=O)OCC#N; C=[C]C(=O)OCC#N + [H]; 4.897

ethyl: CCc1ccc(C(C)(C)C)cc1; CCc1[c]cc(C(C)(C)C)cc1 + [H]; 4.862
carboxy: CC(C)(C)c1ccc(C(=O)O)cc1; CC(C)(C)c1c[c]c(C(=O)O)cc1 + [H]; 4.923
chloro: CC(C)(C)c1ccc(Cl)cc1; CC(C)(C)c1c[c]c(Cl)cc1 + [H]; 4.948
fluoro: CC(C)(C)c1ccc(F)cc1; CC(C)(C)c1c[c]c(F)cc1 + [H]; 4.980
nitro: CC(C)(C)c1ccc([N+](=O)[O-])cc1; CC(C)(C)c1c[c]c([N+](=O)[O-])cc1 + [H]; 4.996

methoxy: COc1cccc(CCC(C)C)c1; COc1c[c]cc(CCC(C)C)c1 + [H]; 4.867
amino: CC(C)CCc1cccc(N)c1; CC(C)CCc1c[c]cc(N)c1 + [H]; 4.868
methyl: Cc1cccc(CCC(C)C)c1; Cc1c[c]cc(CCC(C)C)c1 + [H]; 4.869
ethynyl: C#Cc1cccc(CCC(C)C)c1; C#Cc1c[c]cc(CCC(C)C)c1 + [H]; 4.887
formyl: CC(C)CCc1cccc(C=O)c1; CC(C)CCc1c[c]cc(C=O)c1 + [H]; 4.893